Computed reaction energies (isolated molecules, 298.15 K, machine-learned potential, ±0.04 eV)

reaction: reaction enthalpy (eV)
C#Cc1ccc(C=NC2CCCCC2)cn1 + ClCl (chlorine) = C#Cc1ncc(C=NC2CCCCC2)cc1Cl + Cl (hydrogen chloride): -1.189